# Computed conformers (isolated molecules, atoms numbered as in the SMILES, hydrogens last, from a machine-learned potential, ±0.1 kcal/mol)

## CS[C@@]1(OC(F)(F)F)C[C@H]2[C@@H](CC[C@@H]2P(C)C)[C@@H]1OC(F)(F)F

conformer: shape | energy above the lowest (kcal/mol)
- 1: C1-S2-C3-O4 -61°; S2-C3-O4-C5 155°; C3-O4-C5-F6 166°; C13-C14-P15-C16 69°; C11-C18-O19-C20 142° | 0.00
- 2: C1-S2-C3-O4 62°; S2-C3-O4-C5 84°; C3-O4-C5-F6 90°; C13-C14-P15-C16 67°; C11-C18-O19-C20 66° | 0.09
- 3: C1-S2-C3-O4 62°; S2-C3-O4-C5 49°; C3-O4-C5-F6 39°; C13-C14-P15-C16 -52°; C11-C18-O19-C20 147° | 0.94
- 4: C1-S2-C3-O4 -60°; S2-C3-O4-C5 154°; C3-O4-C5-F6 167°; C13-C14-P15-C16 -78°; C11-C18-O19-C20 142° | 1.32

## C=C/C=C(\OC(F)(F)F)C(=O)[S@@](C)=O

- 1: C1-C2-C3-C4 -179°; C3-C4-O5-C6 97°; C4-O5-C6-F7 51°; C3-C4-C10-O11 171°; C4-C10-S12-C13 -115° | 0.00
- 2: C1-C2-C3-C4 180°; C3-C4-O5-C6 -102°; C4-O5-C6-F7 -46°; C3-C4-C10-O11 16°; C4-C10-S12-C13 -129° | 3.67
- 3: C1-C2-C3-C4 -179°; C3-C4-O5-C6 103°; C4-O5-C6-F7 172°; C3-C4-C10-O11 -18°; C4-C10-S12-C13 -129° | 3.92
- 4: C1-C2-C3-C4 179°; C3-C4-O5-C6 106°; C4-O5-C6-F7 -65°; C3-C4-C10-O11 -24°; C4-C10-S12-C13 -133° | 3.97

## C=C[C@@H](N/C=C\C(=O)O)c1cccs1

- 1: C1-C2-C3-N4 -5°; C2-C3-N4-C5 82°; C3-N4-C5-C6 -165°; C5-C6-C7-O8 0°; C6-C7-O9-H22 -180°; hydrogen bond N4-H···O8 1.95 Å | 0.00
- 2: C1-C2-C3-N4 118°; C2-C3-N4-C5 171°; C3-N4-C5-C6 165°; C5-C6-C7-O8 0°; C6-C7-O9-H22 180°; hydrogen bond N4-H···O8 1.97 Å | 0.53
- 3: C1-C2-C3-N4 122°; C2-C3-N4-C5 -47°; C3-N4-C5-C6 -167°; C5-C6-C7-O8 0°; C6-C7-O9-H22 -180°; hydrogen bond N4-H···O8 1.96 Å | 0.75
- 4: C1-C2-C3-N4 6°; C2-C3-N4-C5 -157°; C3-N4-C5-C6 -168°; C5-C6-C7-O8 -1°; C6-C7-O9-H22 -180°; hydrogen bond N4-H···O8 1.95 Å | 0.77
- 5: C1-C2-C3-N4 120°; C2-C3-N4-C5 173°; C3-N4-C5-C6 166°; C5-C6-C7-O8 0°; C6-C7-O9-H22 180°; hydrogen bond N4-H···O8 1.97 Å | 1.08